Calculated conformers (isolated molecules, atoms numbered as in the SMILES, hydrogens last, ±0.4 kJ/mol)

F/C=C/C=C\C=C/Cl:

| conformer | shape | energy above the lowest (kJ/mol) |
| --- | --- | --- |
| 1 | C2-C3-C4-C5 180°; C4-C5-C6-C7 -180° | 0.0 |
| 2 | C2-C3-C4-C5 -43°; C4-C5-C6-C7 172° | 11.9 |
| 3 | C2-C3-C4-C5 -179°; C4-C5-C6-C7 56° | 15.5 |
| 4 | C2-C3-C4-C5 48°; C4-C5-C6-C7 54° | 31.9 |

F/C=C/C=C\C=C\Cl:

| conformer | shape | energy above the lowest (kJ/mol) |
| --- | --- | --- |
| 1 | C2-C3-C4-C5 180°; C4-C5-C6-C7 -180° | 0.0 |
| 2 | C2-C3-C4-C5 44°; C4-C5-C6-C7 -174° | 12.1 |
| 3 | C2-C3-C4-C5 175°; C4-C5-C6-C7 -44° | 12.7 |

CCc1ccccc1/C=N/[C@@]12CCSCC[C@H]1S[C@H](CCO)N2:

| conformer | shape | energy above the lowest (kJ/mol) |
| --- | --- | --- |
| 1 | C1-C2-C3-C4 99°; C7-C8-C9-N10 1°; C9-N10-C11-C12 98°; S18-C19-C20-C21 170°; C19-C20-C21-O22 65°; hydrogen bond O22-H···N23 2.03 Å | 0.0 |
| 2 | C1-C2-C3-C4 -100°; C7-C8-C9-N10 4°; C9-N10-C11-C12 100°; S18-C19-C20-C21 63°; C19-C20-C21-O22 63° | 7.1 |
| 3 | C1-C2-C3-C4 101°; C7-C8-C9-N10 -12°; C9-N10-C11-C12 96°; S18-C19-C20-C21 -59°; C19-C20-C21-O22 78° | 8.8 |
| 4 | C1-C2-C3-C4 101°; C7-C8-C9-N10 164°; C9-N10-C11-C12 92°; S18-C19-C20-C21 -62°; C19-C20-C21-O22 -69°; hydrogen bond O22-H···N23 2.06 Å | 15.5 |
| 5 | C1-C2-C3-C4 -84°; C7-C8-C9-N10 152°; C9-N10-C11-C12 84°; S18-C19-C20-C21 61°; C19-C20-C21-O22 176° | 16.7 |

CCc1ccccc1/C=N\[C@@]12CCSCC[C@@H]1S[C@@H](CCO)N2:

| conformer | shape | energy above the lowest (kJ/mol) |
| --- | --- | --- |
| 1 | C1-C2-C3-C4 -45°; C7-C8-C9-N10 90°; C9-N10-C11-C12 82°; S18-C19-C20-C21 63°; C19-C20-C21-O22 68°; hydrogen bond O22-H···N23 1.96 Å | 0.0 |
| 2 | C1-C2-C3-C4 -59°; C7-C8-C9-N10 102°; C9-N10-C11-C12 117°; S18-C19-C20-C21 -51°; C19-C20-C21-O22 87° | 8.3 |
| 3 | C1-C2-C3-C4 -4°; C7-C8-C9-N10 56°; C9-N10-C11-C12 42°; S18-C19-C20-C21 -64°; C19-C20-C21-O22 -178° | 8.7 |
| 4 | C1-C2-C3-C4 89°; C7-C8-C9-N10 67°; C9-N10-C11-C12 46°; S18-C19-C20-C21 59°; C19-C20-C21-O22 -78° | 9.2 |

COC(=O)[C@@H]1CC[C@@H](C#CS(C)(=O)=O)[C@@]2(C(F)F)CCNC[C@@H]2C1:

| conformer | shape | energy above the lowest (kJ/mol) |
| --- | --- | --- |
| 1 | C1-O2-C3-O4 -1°; O2-C3-C5-C6 -72°; C8-C15-C16-F17 61°; C8 on C15 equatorial; C16 on C15 axial; C24 on C23 equatorial | 0.0 |
| 2 | C1-O2-C3-O4 1°; O2-C3-C5-C6 -159°; C8-C15-C16-F17 -58°; C8 on C15 equatorial; C16 on C15 axial; C24 on C23 equatorial | 3.4 |
| 3 | C1-O2-C3-O4 0°; O2-C3-C5-C6 76°; C8-C15-C16-F17 61°; C8 on C15 equatorial; C16 on C15 axial; C24 on C23 equatorial | 6.1 |
| 4 | C1-O2-C3-O4 1°; O2-C3-C5-C6 89°; C8-C15-C16-F17 -57°; C8 on C15 equatorial; C16 on C15 axial; C24 on C23 equatorial | 6.2 |

COC(=O)[C@@H]1CC[C@@H](C#CS(C)(=O)=O)[C@]2(C(F)F)CCNC[C@@H]2C1:

| conformer | shape | energy above the lowest (kJ/mol) |
| --- | --- | --- |
| 1 | C1-O2-C3-O4 1°; O2-C3-C5-C6 -148°; C8-C15-C16-F17 66°; C8 on C15 equatorial; C16 on C15 axial; C24 on C23 axial | 0.0 |
| 2 | C1-O2-C3-O4 -1°; O2-C3-C5-C6 -77°; C8-C15-C16-F17 65°; C8 on C15 equatorial; C16 on C15 axial; C24 on C23 axial | 1.6 |
| 3 | C1-O2-C3-O4 1°; O2-C3-C5-C6 -149°; C8-C15-C16-F17 64°; C8 on C15 equatorial; C16 on C15 axial; C24 on C23 axial | 5.1 |
| 4 | C1-O2-C3-O4 0°; O2-C3-C5-C6 78°; C8-C15-C16-F17 64°; C8 on C15 equatorial; C16 on C15 axial; C24 on C23 axial | 7.3 |
| 5 | C1-O2-C3-O4 0°; O2-C3-C5-C6 59°; C8-C15-C16-F17 -74°; C8 on C15 equatorial; C16 on C15 axial; C24 on C23 axial | 10.0 |